Computed positions (Å), relaxed molecules. Atoms in the order of the SMILES, hydrogens last

NC(=O)CO[P@@](=O)(O)OP(=O)(O)O

Bonds of each atom but hydrogen, with their lengths:
N1: C2 1.345, H14 1.003, H15 1.003
C2: N1 1.345, O3 1.221, C4 1.519
O3: C2 1.221
C4: C2 1.519, O5 1.409, H16 1.091, H17 1.089
O5: C4 1.409, P6 1.594
P6: O5 1.594, O7 1.447, O8 1.549, O9 1.605
O7: P6 1.447
O8: P6 1.549, H18 0.987
O9: P6 1.605, P10 1.603
P10: O9 1.603, O11 1.467, O12 1.538, O13 1.567
O11: P10 1.467
O12: P10 1.538, H19 0.991
O13: P10 1.567, H20 0.961

Double bonds: C2=O3, P6=O7, P10=O11

Angles: N1–C2–O3 122°, N1–C2–C4 114°, O3–C2–C4 124°, C2–C4–O5 112°, C4–O5–P6 120°, O5–P6–O7 114°, O5–P6–O8 104°, O5–P6–O9 103°, O7–P6–O8 118°, O7–P6–O9 113°, O8–P6–O9 105°, P6–O9–P10 125°, O9–P10–O11 110°, O9–P10–O12 105°, O9–P10–O13 104°, O11–P10–O12 119°, O11–P10–O13 114°, O12–P10–O13 103°

atom x y z
N1 0.821 -2.164 -2.502
C2 0.741 -1.134 -1.641
O3 0.302 -0.045 -1.976
C4 1.283 -1.434 -0.254
O5 1.032 -0.377 0.643
P6 -0.252 -0.434 1.585
O7 -0.789 -1.766 1.764
O8 0.188 0.344 2.850
O9 -1.278 0.547 0.837
P10 -1.018 2.106 0.572
O11 -0.199 2.673 1.649
O12 -0.507 2.190 -0.876
O13 -2.452 2.728 0.464
H14 0.468 -2.039 -3.433
H15 1.076 -3.084 -2.195
H16 0.849 -2.362 0.121
H17 2.364 -1.546 -0.328
H18 0.218 1.314 2.670
H19 -0.121 1.355 -1.244
H20 -2.722 3.132 1.293

C[S@@](=O)C(=O)CC(=O)CC#N

Bonds of each atom but hydrogen, with their lengths:
C1: S2 1.799, H12 1.088, H13 1.086, H14 1.086
S2: C1 1.799, O3 1.489, C4 1.860
O3: S2 1.489
C4: S2 1.860, O5 1.194, C6 1.508
O5: C4 1.194
C6: C4 1.508, C7 1.520, H15 1.089, H16 1.090
C7: C6 1.520, O8 1.206, C9 1.521
O8: C7 1.206
C9: C7 1.521, C10 1.460, H17 1.092, H18 1.086
C10: C9 1.460, N11 1.156
N11: C10 1.156

Double bonds: S2=O3, C4=O5, C7=O8
Triple bond: C10#N11

Angles: C1–S2–O3 109°, C1–S2–C4 94°, O3–S2–C4 105°, S2–C4–O5 121°, S2–C4–C6 112°, O5–C4–C6 128°, C4–C6–C7 109°, C6–C7–O8 121°, C6–C7–C9 118°, O8–C7–C9 121°, C7–C9–C10 112°, C9–C10–N11 178°

atom x y z
C1 2.535 -0.158 -1.311
S2 2.014 0.529 0.268
O3 0.977 1.568 0.016
C4 1.073 -0.993 0.777
O5 1.631 -2.040 0.908
C6 -0.381 -0.687 1.034
C7 -1.025 -0.213 -0.259
O8 -0.741 -0.722 -1.315
C9 -2.041 0.916 -0.177
C10 -2.937 0.769 0.966
N11 -3.619 0.615 1.887
H12 3.082 -1.076 -1.105
H13 3.184 0.580 -1.773
H14 1.654 -0.347 -1.918
H15 -0.466 0.072 1.810
H16 -0.872 -1.601 1.367
H17 -1.465 1.838 -0.069
H18 -2.602 0.952 -1.106

CC(=O)/C=C/C=N/C=O

Bonds of each atom but hydrogen, with their lengths:
C1: C2 1.505, H10 1.089, H11 1.089, H12 1.085
C2: C1 1.505, O3 1.215, C4 1.484
O3: C2 1.215
C4: C2 1.484, C5 1.342, H13 1.083
C5: C4 1.342, C6 1.452, H14 1.082
C6: C5 1.452, N7 1.279, H15 1.092
N7: C6 1.279, C8 1.409
C8: N7 1.409, O9 1.205, H16 1.096
O9: C8 1.205

Double bonds: C2=O3, C4=C5, C6=N7, C8=O9

Angles: C1–C2–O3 122°, C1–C2–C4 119°, O3–C2–C4 119°, C2–C4–C5 125°, C4–C5–C6 121°, C5–C6–N7 121°, C6–N7–C8 116°, N7–C8–O9 124°

atom x y z
C1 0.411 -1.812 2.207
C2 1.328 -0.678 1.834
O3 2.346 -0.443 2.455
C4 0.977 0.182 0.677
C5 -0.117 0.025 -0.084
C6 -0.389 0.901 -1.210
N7 -1.439 0.745 -1.924
C8 -1.570 1.603 -3.034
O9 -0.694 1.821 -3.832
H10 -0.576 -1.431 2.465
H11 0.292 -2.499 1.370
H12 0.834 -2.339 3.056
H13 1.686 0.975 0.472
H14 -0.839 -0.759 0.102
H15 0.331 1.694 -1.423
H16 -2.581 2.015 -3.133

CS(=O)(=O)[C@@H]1O[C@@H]1[C@@H]1CO1

Bonds of each atom but hydrogen, with their lengths:
C1: S2 1.762, H11 1.086, H12 1.086, H13 1.087
S2: C1 1.762, O3 1.432, O4 1.431, C5 1.779
O3: S2 1.432
O4: S2 1.431
C5: S2 1.779, O6 1.415, C7 1.468, H14 1.085
O6: C5 1.415, C7 1.436
C7: C5 1.468, O6 1.436, C8 1.484, H15 1.086
C8: C7 1.484, C9 1.461, O10 1.431, H16 1.078
C9: C8 1.461, O10 1.428, H17 1.083, H18 1.081
O10: C8 1.431, C9 1.428

Double bonds: S2=O3, S2=O4

Angles: C1–S2–O3 109°, C1–S2–O4 108°, C1–S2–C5 102°, O3–S2–O4 121°, O3–S2–C5 106°, O4–S2–C5 110°, S2–C5–O6 117°, S2–C5–C7 123°, O6–C5–C7 60°, C5–O6–C7 62°, C5–C7–O6 58°, C5–C7–C8 126°, O6–C7–C8 118°, C7–C8–C9 118°, C7–C8–O10 113°, C9–C8–O10 59°, C8–C9–O10 59°, C8–O10–C9 61°

atom x y z
C1 2.677 -0.972 0.764
S2 1.302 -0.861 -0.333
O3 1.775 -0.839 -1.684
O4 0.328 -1.822 0.085
C5 0.716 0.786 -0.002
O6 0.202 1.035 1.293
C7 -0.703 1.115 0.181
C8 -1.835 0.157 0.135
C9 -2.823 0.298 -0.932
O10 -3.103 0.772 0.386
H11 2.319 -0.842 1.781
H12 3.088 -1.968 0.625
H13 3.412 -0.218 0.496
H14 1.395 1.531 -0.404
H15 -0.988 2.131 -0.075
H16 -1.682 -0.804 0.600
H17 -2.696 1.073 -1.678
H18 -3.385 -0.573 -1.240

CN(C)[C@@H](Br)CC[C@H]1CO1

Bonds of each atom but hydrogen, with their lengths:
C1: N2 1.451, H11 1.096, H12 1.087, H13 1.088
N2: C1 1.451, C3 1.451, C4 1.387
C3: N2 1.451, H14 1.087, H15 1.087, H16 1.096
C4: N2 1.387, Br5 2.093, C6 1.514, H17 1.082
Br5: C4 2.093
C6: C4 1.514, C7 1.530, H18 1.089, H19 1.091
C7: C6 1.530, C8 1.500, H20 1.092, H21 1.092
C8: C7 1.500, C9 1.461, O10 1.434, H22 1.086
C9: C8 1.461, O10 1.431, H23 1.083, H24 1.082
O10: C8 1.434, C9 1.431

Angles: C1–N2–C3 113°, C1–N2–C4 114°, C3–N2–C4 117°, N2–C4–Br5 112°, N2–C4–C6 116°, Br5–C4–C6 105°, C4–C6–C7 112°, C6–C7–C8 112°, C7–C8–C9 122°, C7–C8–O10 117°, C9–C8–O10 59°, C8–C9–O10 59°, C8–O10–C9 61°

atom x y z
C1 -0.620 -2.375 0.668
N2 -0.430 -0.955 0.900
C3 -0.498 -0.604 2.306
C4 -1.115 -0.140 0.011
Br5 -3.184 -0.193 0.324
C6 -0.750 1.329 0.032
C7 0.717 1.551 -0.342
C8 1.002 1.193 -1.771
C9 2.278 0.618 -2.189
O10 1.113 -0.204 -2.073
H11 -1.631 -2.694 0.948
H12 0.106 -2.934 1.253
H13 -0.461 -2.589 -0.387
H14 0.175 -1.253 2.860
H15 -0.182 0.425 2.460
H16 -1.515 -0.722 2.697
H17 -1.069 -0.561 -0.985
H18 -0.967 1.758 1.009
H19 -1.398 1.843 -0.680
H20 1.365 0.960 0.308
H21 0.964 2.605 -0.197
H22 0.434 1.743 -2.515
H23 3.037 0.434 -1.439
H24 2.631 0.767 -3.201

CS[C@@H]1N[C@@H]1CO

Bonds of each atom but hydrogen, with their lengths:
C1: S2 1.804, H8 1.086, H9 1.087, H10 1.087
S2: C1 1.804, C3 1.775
C3: S2 1.775, N4 1.474, C5 1.481, H11 1.082
N4: C3 1.474, C5 1.463, H12 1.018
C5: C3 1.481, N4 1.463, C6 1.518, H13 1.084
C6: C5 1.518, O7 1.412, H14 1.089, H15 1.094
O7: C6 1.412, H16 0.964

Angles: C1–S2–C3 99°, S2–C3–N4 123°, S2–C3–C5 120°, N4–C3–C5 59°, C3–N4–C5 61°, C3–C5–N4 60°, C3–C5–C6 123°, N4–C5–C6 119°, C5–C6–O7 114°

atom x y z
C1 -0.672 -1.272 -2.180
S2 -1.249 -0.264 -0.799
C3 0.173 0.780 -0.601
N4 1.452 0.285 -0.062
C5 0.619 1.166 0.757
C6 -0.023 0.619 2.019
O7 -0.080 -0.791 2.068
H8 -1.463 -1.979 -2.412
H9 0.231 -1.812 -1.908
H10 -0.484 -0.645 -3.048
H11 0.300 1.490 -1.408
H12 1.315 -0.657 0.300
H13 1.011 2.170 0.869
H14 0.586 0.922 2.869
H15 -1.015 1.061 2.147
H16 -0.701 -1.076 1.388